Distorted molecules, calculated positions (Å) and forces (eV/Å, ±0.009). Atoms in the order of the SMILES, hydrogens last

COCC(=O)O/N=C\C1CC1

Energy above the relaxed shape: 0.354 eV

atom x y z Fx Fy Fz
C1 -2.281 2.954 -2.321 -0.013 0.023 -0.005
O2 -2.718 2.364 -1.111 0.053 -0.099 -0.026
C3 -1.694 1.719 -0.422 0.179 -0.019 0.210
C4 -1.343 0.381 -1.055 0.972 -1.755 -0.128
O5 -1.841 -0.061 -2.047 0.556 0.154 0.839
O6 -0.293 -0.450 -0.370 -3.415 2.033 -2.809
N7 0.144 0.253 0.725 0.880 -0.662 0.642
C8 0.995 -0.517 1.285 0.597 0.549 1.191
C9 1.419 -1.859 0.884 0.018 -0.023 0.011
C10 1.786 -2.825 1.991 -0.004 0.004 -0.014
C11 2.862 -2.236 1.145 -0.001 -0.018 -0.014
H12 -1.491 3.685 -2.126 0.002 -0.009 -0.004
H13 -1.920 2.201 -3.022 -0.001 0.005 -0.014
H14 -3.139 3.462 -2.749 0.007 -0.008 0.006
H15 -2.031 1.543 0.597 0.016 -0.019 0.005
H16 -0.788 2.329 -0.358 0.004 -0.026 -0.002
H17 1.438 -0.081 2.175 0.078 -0.100 0.047
H18 0.950 -2.265 0.005 0.063 -0.042 0.041
H19 1.690 -2.472 3.006 0.000 0.009 0.010
H20 1.516 -3.857 1.837 0.001 -0.013 0.001
H21 3.336 -2.861 0.405 0.005 0.003 0.009
H22 3.498 -1.484 1.587 0.002 0.015 0.002

C=C[C@H](N/C=C/O)C(=O)O

Energy above the relaxed shape: 2.209 eV

atom x y z Fx Fy Fz
C1 -0.080 0.395 2.836 0.502 -0.409 2.535
C2 0.848 0.132 1.935 0.349 -0.720 -0.531
C3 0.594 -0.026 0.439 -0.044 1.730 2.495
N4 -0.736 0.425 0.209 -2.018 2.214 -3.493
C5 -0.982 0.786 -1.259 4.044 -2.740 1.761
C6 -0.150 0.398 -2.247 -1.274 0.686 -0.325
O7 -0.478 0.721 -3.544 -0.973 0.925 0.592
C8 0.807 -1.439 0.049 -17.767 6.520 3.283
O9 1.694 -1.968 -0.147 17.815 -8.931 -3.666
O10 -0.400 -2.135 0.005 -1.797 2.307 0.692
H11 -1.102 0.533 2.623 -0.960 0.162 -0.478
H12 0.115 0.343 3.953 0.141 0.302 -1.653
H13 1.857 -0.075 2.232 0.347 -0.054 0.184
H14 1.370 0.527 -0.022 0.708 0.882 -0.916
H15 -1.016 1.294 0.714 0.808 -1.213 -0.217
H16 -1.843 1.208 -1.564 -2.962 1.493 -0.248
H17 0.756 -0.118 -2.156 1.126 -0.656 0.432
H18 -0.045 0.241 -4.234 0.621 -0.629 0.086
H19 -1.097 -1.397 0.217 1.333 -1.870 -0.533

CP(C)[C@H]1C(=O)NC(=O)[C@H]1CF

Energy above the relaxed shape: 2.276 eV

atom x y z Fx Fy Fz
C1 -1.613 1.469 1.816 0.980 0.568 1.345
P2 -0.217 1.614 0.644 -4.253 -2.034 -3.990
C3 -1.829 0.722 -0.869 1.008 1.358 -0.136
C4 0.446 -0.104 0.725 1.203 0.175 1.018
C5 -0.339 -1.396 0.671 -0.642 0.499 -0.255
O6 -1.312 -1.705 1.313 0.130 -0.039 0.056
N7 0.245 -2.202 -0.294 0.090 0.059 0.098
C8 1.424 -1.715 -0.816 -0.001 0.027 -0.015
O9 2.114 -2.266 -1.634 -0.019 0.024 0.029
C10 1.691 -0.370 -0.149 0.172 0.008 0.109
C11 2.071 0.652 -1.195 -0.150 -0.082 -0.147
F12 1.052 0.749 -2.134 0.102 0.044 0.019
H13 -2.090 0.515 2.030 0.349 -0.087 -0.435
H14 -2.374 2.235 1.675 0.259 0.069 -0.225
H15 -0.994 1.766 2.662 -0.794 0.031 1.141
H16 -1.346 0.429 -1.798 0.238 0.059 0.158
H17 -2.540 1.517 -1.094 0.176 0.145 0.201
H18 -2.373 -0.122 -0.444 0.475 0.162 0.588
H19 0.728 0.071 1.764 0.564 -1.008 0.437
H20 -0.123 -3.109 -0.533 0.000 0.010 0.035
H21 2.570 -0.510 0.486 0.014 -0.017 -0.042
H22 2.212 1.637 -0.758 0.064 0.025 -0.007
H23 2.967 0.328 -1.719 0.033 0.002 0.019